**Reaction thermochemistry (calculated, gas phase, 298.15 K, from a machine-learned potential, ±0.03 eV)**

reaction: type, ΔH (eV), Gibbs energy of reaction (eV), log10 K
COC(=O)CC(=O)Nc1cccc(OC)c1 + O[N+](=O)[O-] (nitric acid) = COC(=O)CC(=O)Nc1cc(OC)cc([N+](=O)[O-])c1 + O (water): nitration of the aromatic ring with nitric acid, -1.256, -1.194, 20.2
COC(=O)CC(=O)Nc1cccc(OC)c1 + C (methane) = CCC(=O)Nc1cccc(OC)c1 + COC=O (methyl formate): exchange of groups with methane, 0.429, 0.304, -5.1
COC(=O)CC(=O)Nc1cccc(OC)c1 + O (water) = COC(=O)CC(=O)O + COc1cccc(N)c1: hydrolysis of the C(=O)-N bond, 0.246, 0.163, -2.8
COC(=O)CC(=O)Nc1cccc(OC)c1 + O (water) = CO (methanol) + COc1cccc(NC(=O)CC(=O)O)c1: hydrolysis of the C(=O)-O bond, 0.235, 0.180, -3.0
COC(=O)CC(=O)Nc1cccc(OC)c1 + ClCl (chlorine) = COC(=O)C(Cl)C(=O)Nc1cccc(OC)c1 + Cl (hydrogen chloride): chlorination of a saturated carbon, -0.953, -0.916, 15.5
COC(=O)CC(=O)Nc1cccc(OC)c1 + C (methane) = CCC(=O)OC + COc1cccc(NC=O)c1: exchange of groups with methane, 0.380, 0.251, -4.2
COC(=O)CC(=O)Nc1cccc(OC)c1 + ClCl (chlorine) = COC(=O)CC(=O)Nc1cc(Cl)cc(OC)c1 + Cl (hydrogen chloride): chlorination of the aromatic ring, -1.273, -1.248, 21.1
COC(=O)CC(=O)Nc1cccc(OC)c1 + ClCl (chlorine) = COC(=O)CC(=O)Nc1ccc(Cl)c(OC)c1 + Cl (hydrogen chloride): chlorination of the aromatic ring, -1.197, -1.174, 19.8
CCC1CCC(N)C(S(C)(=O)=O)C1 + ClCl (chlorine) = CCC1(Cl)CCC(N)C(S(C)(=O)=O)C1 + Cl (hydrogen chloride): chlorination of a saturated carbon, -1.425, -1.389, 23.5
CCC1CCC(N)C(S(C)(=O)=O)C1 + ClCl (chlorine) = CCC1CC(Cl)C(N)C(S(C)(=O)=O)C1 + Cl (hydrogen chloride): chlorination of a saturated carbon, -1.329, -1.310, 22.1
CCC1CCC(N)C(S(C)(=O)=O)C1 + C (methane) = CC (ethane) + CC1CCC(N)C(S(C)(=O)=O)C1: exchange of groups with methane, 0.149, 0.104, -1.7
CN1CCOC(C(C)(C)C)C1 + C (methane) = CC(C)C (isobutane) + CC1CN(C)CCO1: exchange of groups with methane, 0.146, 0.058, -1.0
CN1CCOC(C(C)(C)C)C1 + ClCl (chlorine) = CN1CCOC(Cl)(C(C)(C)C)C1 + Cl (hydrogen chloride): chlorination of a saturated carbon, -1.405, -1.360, 23.0
CN1CCOC(C(C)(C)C)C1 + ClCl (chlorine) = CC(C)(C)C1CN(CCl)CCO1 + Cl (hydrogen chloride): chlorination of a saturated carbon, -1.475, -1.454, 24.6
CN1CCOC(C(C)(C)C)C1 + C (methane) = CC (ethane) + CC(C)C1CN(C)CCO1: exchange of groups with methane, 0.188, 0.124, -2.1
COCC(C)C(C)(C)C + C (methane) = CC(C)(C)C (neopentane) + CCCOC: exchange of groups with methane, 0.021, -0.029, 0.5
COCC(C)C(C)(C)C + ClCl (chlorine) = COCC(C)C(C)(C)CCl + Cl (hydrogen chloride): chlorination of a saturated carbon, -1.279, -1.233, 20.8
COCC(C)C(C)(C)C + C (methane) = CC(C)C(C)(C)C + COC (dimethyl ether): exchange of groups with methane, 0.230, 0.157, -2.6
COCC(C)C(C)(C)C + ClCl (chlorine) = COCC(CCl)C(C)(C)C + Cl (hydrogen chloride): chlorination of a saturated carbon, -1.260, -1.220, 20.6